## Heats of reaction (calculated, gas phase, 298.15 K, from a machine-learned potential, ±0.8 kcal/mol)

reaction: type; reaction enthalpy (kcal/mol)
COC(=O)c1ccnc(CO)c1 + nitric acid, O[N+](=O)[O-] → COC(=O)c1cc(CO)nc([N+](=O)[O-])c1 + water, O: nitration of the aromatic ring with nitric acid; -27.4
COC(=O)c1ccnc(CO)c1 + chlorine, ClCl → COC(=O)c1cc(Cl)nc(CO)c1 + hydrogen chloride, Cl: chlorination of the aromatic ring; -29.8
COC(=O)c1ccnc(CO)c1 + methane, C → methyl formate, COC=O + Cc1ccnc(CO)c1: exchange of groups with methane; 7.4
COC(=O)c1ccnc(CO)c1 + chlorine, ClCl → COC(=O)c1ccnc(CO)c1Cl + hydrogen chloride, Cl: chlorination of the aromatic ring; -24.0
COC(=O)c1ccnc(N)c1 + chlorine, ClCl → COC(=O)c1cc(N)ncc1Cl + hydrogen chloride, Cl: chlorination of the aromatic ring; -23.5
COC(=O)c1ccnc(N)c1 + water, O → methanol, CO + Nc1cc(C(=O)O)ccn1: hydrolysis of the C(=O)-O bond; 5.1
COC(=O)c1ccnc(N)c1 + nitric acid, O[N+](=O)[O-] → COC(=O)c1cc(N)nc([N+](=O)[O-])c1 + water, O: nitration of the aromatic ring with nitric acid; -28.8
COC(=O)c1ccnc(N)c1 + chlorine, ClCl → COC(=O)c1cc(N)nc(Cl)c1 + hydrogen chloride, Cl: chlorination of the aromatic ring; -30.7
COC(=O)c1ccnc(NC(C)=O)c1 + nitric acid, O[N+](=O)[O-] → COC(=O)c1ccnc(NC(C)=O)c1[N+](=O)[O-] + water, O: nitration of the aromatic ring with nitric acid; -17.8
COC(=O)c1ccnc(NC(C)=O)c1 + chlorine, ClCl → COC(=O)c1cc(NC(C)=O)ncc1Cl + hydrogen chloride, Cl: chlorination of the aromatic ring; -23.5
COC(=O)c1ccnc(NC(C)=O)c1 + methane, C → CC(=O)Nc1cc(C)ccn1 + methyl formate, COC=O: exchange of groups with methane; 7.3
COC(=O)c1ccnc(NC(C)=O)c1 + water, O → acetic acid, CC(=O)O + COC(=O)c1ccnc(N)c1: hydrolysis of the C(=O)-N bond; 1.1
COC(=O)c1ccnc(OC)c1 + chlorine, ClCl → COC(=O)c1ccnc(OC)c1Cl + hydrogen chloride, Cl: chlorination of the aromatic ring; -22.3
COC(=O)c1ccnc(OC)c1 + nitric acid, O[N+](=O)[O-] → COC(=O)c1cc(OC)nc([N+](=O)[O-])c1 + water, O: nitration of the aromatic ring with nitric acid; -28.5
COC(=O)c1ccnc(OC)c1 + chlorine, ClCl → COC(=O)c1ccnc(OCCl)c1 + hydrogen chloride, Cl: chlorination of a saturated carbon; -29.3
COC(=O)c1ccnc(OC)c1 + nitric acid, O[N+](=O)[O-] → COC(=O)c1ccnc(OC)c1[N+](=O)[O-] + water, O: nitration of the aromatic ring with nitric acid; -20.2
COC(=O)c1ccnc(S)c1 + nitric acid, O[N+](=O)[O-] → COC(=O)c1cc(S)ncc1[N+](=O)[O-] + water, O: nitration of the aromatic ring with nitric acid; -22.3
COC(=O)c1ccnc(S)c1 + chlorine, ClCl → COC(=O)c1cc(S)nc(Cl)c1 + hydrogen chloride, Cl: chlorination of the aromatic ring; -30.0
COC(=O)c1ccnc(S)c1 + chlorine, ClCl → O=C(OCCl)c1ccnc(S)c1 + hydrogen chloride, Cl: chlorination of a saturated carbon; -26.2
COC(=O)c1ccnc(S)c1 + methane, C → methyl formate, COC=O + Cc1ccnc(S)c1: exchange of groups with methane; 7.4
COC(=O)c1ccnc(SC)c1 + nitric acid, O[N+](=O)[O-] → COC(=O)c1cc(SC)nc([N+](=O)[O-])c1 + water, O: nitration of the aromatic ring with nitric acid; -28.4
COC(=O)c1ccnc(SC)c1 + hydrogen peroxide, OO → COC(=O)c1ccnc(S(C)=O)c1 + water, O: oxidation of the sulfur atom with hydrogen peroxide; -48.6
COC(=O)c1ccnc(SC)c1 + water, O → methanol, CO + CSc1cc(C(=O)O)ccn1: hydrolysis of the C(=O)-O bond; 5.3
COC(=O)c1ccnc(SC)c1 + chlorine, ClCl → COC(=O)c1ccnc(SC)c1Cl + hydrogen chloride, Cl: chlorination of the aromatic ring; -23.7